# Enthalpies of isomers, calculated (isolated molecules, 298.15 K)

## C10H19NOSi (±2 kJ/mol)

{"isomer": "CC(=O)N/C=C(\\C1CC1)[Si](C)(C)C", "relative_enthalpy_kj_per_mol": 87.3}
{"isomer": "CC(=O)N[C@@H]1CCC=C1[Si](C)(C)C", "relative_enthalpy_kj_per_mol": 0.0}

## C12H10ClNO (±1 kJ/mol)

{"isomer": "CC#C[C@@H]1NC(=O)[C@@H]1c1ccc(Cl)cc1", "relative_enthalpy_kj_per_mol": 0.2}
{"isomer": "CC#C[C@@H]1NC(=O)[C@H]1c1ccc(Cl)cc1", "relative_enthalpy_kj_per_mol": 0.0}

## C13H26BrO3PS (±1.2 kJ/mol)

{"isomer": "CO[C@@]1(S(C)(=O)=O)CC[C@H](P(C)C)C[C@H](Br)[C@@H](C)C1", "relative_enthalpy_kj_per_mol": 15.7}
{"isomer": "CO[C@@]1(S(C)(=O)=O)CC[C@@H](P(C)C)C[C@H](Br)[C@@H](C)C1", "relative_enthalpy_kj_per_mol": 10.9}
{"isomer": "CO[C@@]1(S(C)(=O)=O)CC[C@@H](P(C)C)C[C@@H](Br)[C@@H](C)C1", "relative_enthalpy_kj_per_mol": 8.4}
{"isomer": "CO[C@@]1(S(C)(=O)=O)CC[C@H](P(C)C)C[C@@H](Br)[C@@H](C)C1", "relative_enthalpy_kj_per_mol": 0.0}

## C13H13NS (±3 kJ/mol)

{"isomer": "C=C[C@@H](CC#N)S/C=C/c1ccccc1", "relative_enthalpy_kj_per_mol": 157.1}
{"isomer": "c1ccc(Cc2csc(C3CC3)n2)cc1", "relative_enthalpy_kj_per_mol": 92.3}
{"isomer": "C/N=C(\\Cc1cccs1)c1ccccc1", "relative_enthalpy_kj_per_mol": 90.0}
{"isomer": "CS[C@@H]1CCC=C1c1ccc(C#N)cc1", "relative_enthalpy_kj_per_mol": 72.5}
{"isomer": "CSc1ccc2ccc(C3CC3)nc2c1", "relative_enthalpy_kj_per_mol": 70.1}
{"isomer": "CSc1cncc(Cc2ccccc2)c1", "relative_enthalpy_kj_per_mol": 38.7}
{"isomer": "CSc1ccc(Cc2ccccc2)nc1", "relative_enthalpy_kj_per_mol": 33.2}
{"isomer": "c1ccc2c3c(ccc2c1)SCNCC3", "relative_enthalpy_kj_per_mol": 25.1}
{"isomer": "CSc1cc(Cc2ccccc2)ccn1", "relative_enthalpy_kj_per_mol": 21.4}
{"isomer": "CSc1cccc(Cc2ccccc2)n1", "relative_enthalpy_kj_per_mol": 15.6}
{"isomer": "Nc1ccc([C@@H](S)c2ccccc2)cc1", "relative_enthalpy_kj_per_mol": 10.6}
{"isomer": "CSc1ccc(-c2ccc(N)cc2)cc1", "relative_enthalpy_kj_per_mol": 0.0}

## C10H15FN4O4 (±1.2 kJ/mol)

{"isomer": "C#C[C@@H]1CN[C@@](NN)(C(=O)NCC(=O)O)O[C@@H](F)C1", "relative_enthalpy_kj_per_mol": 9.2}
{"isomer": "C#C[C@@H]1CN[C@@](NN)(C(=O)NCC(=O)O)O[C@H](F)C1", "relative_enthalpy_kj_per_mol": 5.8}
{"isomer": "C#C[C@@H]1CN[C@](NN)(C(=O)NCC(=O)O)O[C@@H](F)C1", "relative_enthalpy_kj_per_mol": 4.7}
{"isomer": "C#C[C@@H]1CN[C@](NN)(C(=O)NCC(=O)O)O[C@H](F)C1", "relative_enthalpy_kj_per_mol": 0.0}

## C8H10F2O2 (±0.9 kJ/mol)

{"isomer": "CC(=O)O/C=C(\\C(F)F)C1CC1", "relative_enthalpy_kj_per_mol": 0.4}
{"isomer": "CC(=O)O/C=C(/C(F)F)C1CC1", "relative_enthalpy_kj_per_mol": 0.0}

## C17H32N4O2S (±4 kJ/mol)

{"isomer": "CC(C)[C@@]12CC[C@@H](N(/C=N/O)C[C@@H]3CNC[C@@H]3NO)[C@@H]1CCSC2", "relative_enthalpy_kj_per_mol": 144.6}
{"isomer": "CN([C@@H]1CCCNC1)[C@H]1O[C@@H](NC2CCC2)[C@@H](C=O)C[C@@H]1SCN", "relative_enthalpy_kj_per_mol": 0.0}

## C12H18O4S (±1.1 kJ/mol)

{"isomer": "COC(=O)[C@@]12CS[C@@]1(C(C)=O)CC[C@@]2(C)CO", "relative_enthalpy_kj_per_mol": 129.5}
{"isomer": "COC(=O)[C@@]12CS[C@@]1(C(C)=O)CC[C@]2(C)CO", "relative_enthalpy_kj_per_mol": 117.9}
{"isomer": "COC(=O)[C@@]12CS[C@]1(C(C)=O)CC[C@]2(C)CO", "relative_enthalpy_kj_per_mol": 1.3}
{"isomer": "COC(=O)[C@@]12CS[C@]1(C(C)=O)CC[C@@]2(C)CO", "relative_enthalpy_kj_per_mol": 0.0}